# Geometry and vibrations, calculated (isolated molecules, Å, at the energy minimum)

## C#C[C@H]1C[C@H](NC)[C@H]2N[C@H](NC)OC[C@@H]21, C11H19N3O

Harmonic vibrations (cm^-1): 33, 57, 70, 102, 120, 133, 166, 203, 214, 226, 248, 286, 303, 330, 373, 404, 442, 451, 497, 523, 536, 555, 594, 605, 644, 646, 728, 799, 804, 839, 872, 924, 939, 949, 967, 1012, 1022, 1046, 1061, 1085, 1094, 1110, 1123, 1142, 1152, 1167, 1178, 1179, 1195, 1213, 1227, 1233, 1240, 1260, 1292, 1304, 1319, 1330, 1349, 1371, 1376, 1391, 1397, 1415, 1425, 1455, 1460, 1482, 1488, 1493, 1498, 1503, 1506, 1510, 1528, 1532, 2170, 2905, 2964, 2979, 3005, 3012, 3030, 3036, 3052, 3066, 3092, 3097, 3114, 3120, 3142, 3143, 3462, 3506, 3516, 3544
Zero-point energy: 188.3 kcal/mol
Entropy at 298.15 K (vibrations below 60 cm^-1 counted as 60): 508.7 J/(mol K)
Rotational constants (GHz): 0.752, 0.507, 0.333

34
C11H19N3O
C 0.1554 0.0620 -0.0358
C -1.6121 -1.2514 1.0896
H -1.8519 -2.6623 -1.6232
H 0.1188 -1.0536 -3.0718
N -1.1320 -1.9535 -1.6614
C -1.0409 1.2562 1.6141
C -0.2079 -2.2269 -0.5855
H -2.0560 1.6942 5.1721
C -1.7716 1.5721 4.1567
H -2.3815 -0.9280 0.3826
H -2.0857 -1.5455 2.0237
C 0.1869 2.1210 1.1992
H 2.1714 0.3807 -2.0529
H 0.3387 -3.1676 -0.7170
C -0.5833 -0.1614 1.2751
H -1.2840 -1.8929 -3.7355
H 0.1202 -2.8172 -3.1679
C 2.5649 1.3015 -1.6308
N 1.5110 1.9811 -0.8863
H -0.1362 3.0072 0.6540
O -0.9521 -2.4261 0.6055
H 0.7336 2.4474 2.0816
H -1.8861 1.5059 0.9669
H 2.9016 1.9417 -2.4432
C -0.5064 -1.9371 -2.9767
H 0.1403 -0.4902 2.0296
C -1.4526 1.4393 3.0010
H 1.9260 0.8548 0.8610
H 1.8522 2.8845 -0.5836
H 3.4313 1.0407 -1.0075
C 1.0677 1.2401 0.2827
N 0.7716 -1.1627 -0.5286
H -0.5630 0.3941 -0.7907
H 1.5118 -1.4482 0.1029

## C#C[C@H]1C[C@H](NC)[C@@H]2N[C@@H](NC)OC[C@H]21, C11H19N3O

Harmonic vibrations (cm^-1): 43, 64, 88, 109, 113, 138, 175, 190, 213, 228, 272, 291, 296, 332, 355, 383, 424, 473, 508, 529, 577, 606, 639, 644, 658, 745, 761, 778, 801, 824, 834, 866, 900, 933, 959, 999, 1010, 1018, 1049, 1064, 1095, 1117, 1130, 1144, 1150, 1162, 1164, 1172, 1181, 1199, 1221, 1234, 1248, 1267, 1285, 1302, 1329, 1333, 1358, 1367, 1375, 1388, 1404, 1423, 1429, 1458, 1463, 1472, 1483, 1485, 1494, 1504, 1506, 1518, 1525, 1529, 2162, 2926, 2952, 2963, 3011, 3016, 3069, 3073, 3078, 3085, 3087, 3088, 3111, 3122, 3127, 3129, 3461, 3505, 3516, 3537
Zero-point energy: 188.5 kcal/mol
Entropy at 298.15 K (vibrations below 60 cm^-1 counted as 60): 504.2 J/(mol K)
Rotational constants (GHz): 0.805, 0.487, 0.354

34
C11H19N3O
N 2.2745 -1.2122 1.3689
H 2.9023 -1.9606 3.2068
C 3.0403 -1.0661 2.5999
C -0.8939 -0.3120 -1.5994
H 2.1876 4.0801 -0.6624
C -0.8345 1.9010 -0.4436
C -2.8847 -1.3583 -2.4901
H -3.2181 -0.4600 -3.0101
C 0.1668 0.8686 1.7870
H 2.7425 -0.2034 3.2012
C -1.1261 1.2000 -1.8152
H 0.9833 0.0929 -0.7041
H 0.7536 -2.3210 2.1818
H -1.9308 -1.8116 -0.7415
H 1.1640 1.2692 1.5738
H -2.1537 1.3769 -2.1254
H -1.6268 0.3386 0.7921
H -0.3078 1.5138 2.5231
H -1.6792 2.5165 -0.1374
C 0.3484 2.7600 -0.5204
H -3.7699 -1.9244 -2.2088
C 1.3316 3.4558 -0.5954
H 0.6743 -2.2373 -0.2200
C -0.6422 0.7205 0.5222
C 0.0132 -0.3144 -0.3738
H -2.2979 -1.9546 -3.2020
O 0.2515 -0.4176 2.3985
C 0.8628 -1.4098 1.5952
N -2.1423 -0.9921 -1.2978
N 0.1427 -1.5756 0.3346
H 4.0970 -0.9846 2.3561
H -0.3927 -0.7579 -2.4714
H -0.4669 1.5983 -2.5841
H 2.4310 -0.4185 0.7618

## C#C[C@H]1C[C@@H](NC)[C@@H]2N[C@H](NC)OC[C@H]21, C11H19N3O

Harmonic vibrations (cm^-1): 38, 67, 82, 89, 124, 145, 159, 199, 214, 225, 252, 277, 299, 335, 356, 406, 435, 451, 494, 527, 558, 575, 618, 631, 644, 648, 740, 785, 799, 829, 862, 897, 945, 966, 987, 1007, 1021, 1028, 1077, 1086, 1104, 1126, 1141, 1144, 1155, 1157, 1178, 1196, 1200, 1213, 1230, 1237, 1256, 1262, 1284, 1299, 1315, 1334, 1355, 1360, 1385, 1393, 1400, 1415, 1432, 1460, 1463, 1476, 1485, 1491, 1498, 1504, 1508, 1512, 1525, 1530, 2167, 2904, 2912, 2965, 2981, 3012, 3014, 3030, 3067, 3074, 3077, 3102, 3111, 3125, 3126, 3149, 3462, 3470, 3513, 3554
Zero-point energy: 188.3 kcal/mol
Entropy at 298.15 K (vibrations below 60 cm^-1 counted as 60): 507.6 J/(mol K)
Rotational constants (GHz): 0.813, 0.430, 0.312

34
C11H19N3O
H 2.0170 1.3407 2.8355
H 1.7051 -0.9292 -3.9931
C -1.6742 -1.0837 -1.2190
H -0.6017 -1.8548 0.4720
H -0.1623 0.9561 -0.5721
H -0.6287 -0.4006 -3.0268
C 0.3274 0.7581 1.9842
C 0.5487 1.5836 4.2403
H 2.9297 -1.4937 -2.8490
N 1.1710 0.8735 3.1314
H 1.2818 1.7136 5.0326
H -0.2749 0.9910 4.6273
N 1.1084 0.2306 0.8869
H 1.5011 -0.6504 1.2100
H -2.1266 0.7201 1.0134
N 1.6889 0.1228 -2.1896
H -2.2260 -2.0232 -1.2381
O -0.7598 -0.0719 2.3664
C -0.4747 -1.1236 -2.2276
H -0.0998 1.7190 1.6463
H 0.1605 2.5697 3.9562
H 2.3499 0.5320 -1.5403
C -1.7018 -0.2451 1.3095
C -2.6120 -0.0061 -1.5340
H -2.4986 -0.8668 1.7121
H -0.3835 -2.1111 -2.6756
C -0.9814 -0.8830 0.1399
C -3.3746 0.8908 -1.7966
C 0.2113 -0.0165 -0.2299
H 1.2987 -1.6413 -1.0838
H 3.1334 0.0535 -3.6959
C 0.7900 -0.7258 -1.4343
H -4.0489 1.6759 -2.0332
C 2.4063 -0.6042 -3.2250

## C#C[C@H]1C[C@H](NC)CN1[C@H](CNO)[C@@]12CCC[C@@H]1CCC2, C17H29N3O

Harmonic vibrations (cm^-1): 21, 42, 51, 65, 76, 96, 102, 114, 138, 142, 165, 189, 202, 212, 230, 234, 244, 272, 290, 305, 332, 352, 401, 417, 422, 454, 470, 500, 523, 541, 549, 566, 618, 627, 643, 663, 673, 738, 778, 790, 803, 814, 852, 859, 863, 868, 890, 926, 931, 938, 952, 972, 980, 991, 999, 1007, 1031, 1040, 1044, 1055, 1058, 1074, 1082, 1088, 1098, 1113, 1139, 1149, 1166, 1170, 1176, 1180, 1197, 1200, 1222, 1230, 1238, 1248, 1272, 1277, 1280, 1289, 1298, 1304, 1312, 1315, 1331, 1333, 1340, 1341, 1350, 1354, 1357, 1368, 1374, 1380, 1390, 1400, 1404, 1423, 1461, 1468, 1480, 1485, 1486, 1491, 1496, 1502, 1504, 1506, 1508, 1515, 1526, 1526, 2177, 2967, 2972, 2973, 2983, 3022, 3039, 3041, 3043, 3047, 3050, 3055, 3059, 3064, 3074, 3080, 3081, 3083, 3084, 3087, 3091, 3101, 3109, 3127, 3127, 3133, 3447, 3464, 3515, 3841
Zero-point energy: 282.0 kcal/mol
Entropy at 298.15 K (vibrations below 60 cm^-1 counted as 60): 625.5 J/(mol K)
Rotational constants (GHz): 0.401, 0.234, 0.198

50
C17H29N3O
C 0.1122 -1.4010 -1.7486
H 2.8334 -0.6653 -2.4517
H -1.5250 -1.5607 3.2487
H 1.8529 1.2527 -0.3025
C 0.1417 2.2975 1.9966
H -0.5913 -2.9783 4.9061
N -3.0353 1.4644 -0.1902
H 3.6636 0.7634 -1.8531
H -0.8950 -1.7020 -1.4570
H -0.3526 -2.3051 -3.6937
H 0.2749 -1.6644 0.8949
C 0.3958 -2.5833 4.6331
C 2.6805 0.3382 -2.0521
C -0.2378 -0.1137 -3.7422
H -1.0967 0.6858 3.6442
H 0.0605 0.1225 -4.7638
H 1.2703 -1.6453 -3.5706
H -0.4589 1.7563 -0.3415
C -0.6278 -1.1864 1.3001
H -2.5021 -0.4403 -0.7234
H -2.1934 0.7862 -1.9485
H -0.0433 4.5566 2.0131
C 0.3693 0.8510 -2.7207
H 0.8023 -2.0782 -1.2440
C -0.2137 0.1697 3.2719
H -1.4986 -1.6989 0.8914
O -2.6399 2.8137 -0.5315
H -1.3282 -0.0706 -3.7024
C 0.2325 -1.4868 -3.2748
C -0.5527 -1.2652 2.8339
C 0.0490 3.4992 2.0087
H -0.2163 1.7689 -2.6535
H 1.2849 0.5630 1.7847
H -2.7889 1.4015 0.7956
H 2.0931 -0.4841 -0.0980
C 1.7972 0.2862 -0.8118
C 0.3704 0.0808 -1.3499
N -0.6781 0.2364 1.0070
H 0.5926 -1.7177 5.2638
H 0.4233 -3.0318 2.6589
H 2.1042 1.0237 -4.0600
H 0.5604 0.1894 4.0359
H 1.1485 -3.3357 4.8577
H 2.0307 2.2449 -2.7997
C 1.8490 1.1904 -3.0129
C -0.6754 0.6859 -0.3858
C 0.2401 0.8421 1.9738
H -3.4555 3.1749 -0.8833
C -2.1190 0.5696 -0.8853
N 0.4927 -2.2004 3.2322